Geometry of C=CO[C@@H](/C=C\CC(C)=O)SC, C9H14O2S (calculated, isolated molecules, Å, at the energy minimum)

Rotational constants (GHz): 1.066, 0.543, 0.448

26
C9H14O2S
H 0.707 3.900 1.212
H -0.437 -2.879 -3.547
C -0.290 -1.294 -0.213
H 2.284 0.021 1.727
H -3.224 0.332 1.779
C -2.344 -1.349 0.957
C 1.624 -0.071 0.874
H -0.654 -0.370 -0.668
H 1.502 0.489 -1.198
H -1.613 0.656 0.928
H 2.842 1.231 -0.305
C -0.804 -2.318 -2.691
H 2.280 3.714 0.402
C 0.915 2.128 0.033
H -1.068 -1.311 -3.009
C 1.798 0.924 -0.246
C 1.481 3.193 0.931
C 0.693 -1.026 0.891
C -2.375 -0.045 1.231
O -0.204 2.197 -0.427
H -3.129 -2.021 1.273
H 1.924 2.743 1.820
O -1.396 -2.046 0.272
S 0.532 -2.271 -1.485
H -1.671 -2.821 -2.273
H 0.625 -1.704 1.732